Enthalpies of isomers (computed, isolated molecules, 298.15 K)

C12H16N2O (±1 kJ/mol):

{"isomer": "COc1ccc(/C=C\\C=N/N(C)C)cc1", "enthalpy_above_the_lowest_of_these_kj_per_mol": 25.1}
{"isomer": "COc1ccc(/C=C/C=N\\N(C)C)cc1", "enthalpy_above_the_lowest_of_these_kj_per_mol": 15.7}
{"isomer": "COc1ccc(/C=C\\C=N\\N(C)C)cc1", "enthalpy_above_the_lowest_of_these_kj_per_mol": 10.2}
{"isomer": "COc1ccc(/C=C/C=N/N(C)C)cc1", "enthalpy_above_the_lowest_of_these_kj_per_mol": 0.0}

C4H5ClN2O2S (±1.9 kJ/mol):

{"isomer": "CS(=O)(=O)c1cc(Cl)[nH]n1", "enthalpy_above_the_lowest_of_these_kj_per_mol": 58.7}
{"isomer": "CS(=O)(=O)c1cc(Cl)n[nH]1", "enthalpy_above_the_lowest_of_these_kj_per_mol": 50.5}
{"isomer": "CS(=O)(=O)c1nc(Cl)c[nH]1", "enthalpy_above_the_lowest_of_these_kj_per_mol": 8.0}
{"isomer": "CS(=O)(=O)c1c[nH]c(Cl)n1", "enthalpy_above_the_lowest_of_these_kj_per_mol": 6.2}
{"isomer": "CS(=O)(=O)c1cnc(Cl)[nH]1", "enthalpy_above_the_lowest_of_these_kj_per_mol": 0.0}

C12H22O2S (±3 kJ/mol):

{"isomer": "CC(C)OC[C@H]1CC[C@@H]2CCS[C@@H]2OC1", "enthalpy_above_the_lowest_of_these_kj_per_mol": 134.3}
{"isomer": "CCO[C@H]1[C@H](O)CCC[C@H]2CCC[C@]21S", "enthalpy_above_the_lowest_of_these_kj_per_mol": 110.2}
{"isomer": "CS[C@]1([C@@H](C)CC(=O)O)CCCC[C@@H]1C", "enthalpy_above_the_lowest_of_these_kj_per_mol": 0.0}